**Deprotonation enthalpies of COC(C)(O)N(C)C, computed (gas phase, 298.15 K, from a machine-learned potential, ±0.5 kcal/mol)**

ion formed: atom, deprotonation enthalpy (kcal/mol)
- COC(C)([O-])N(C)C: O, 360.0